Reaction enthalpies from bond strengths, calculated (isolated molecules, 298.15 K, bond dissociation enthalpies in kcal/mol, ±0.4 kcal/mol)

C=CC=CBr + C -> C=CC=C(C)Br + [H][H]: ΔH 8.0 kcal/mol
  broken: C-H in C=CC=CBr 109.2, C-H in C 104.7
  formed: C-C in C=CC=C(C)Br 101.8, H-H in [H][H] 104.1

C=CC=CC(C)(C)C + Br -> CC(C)(C)C=CC=CBr + [H][H]: ΔH 13.1 kcal/mol
  broken: C-H in C=CC=CC(C)(C)C 111.7, Br-H in Br 87.2
  formed: C-Br in CC(C)(C)C=CC=CBr 81.7, H-H in [H][H] 104.1